Computed effects of one substituent (gas phase, 298.15 K, ±0.5 kcal/mol)

**Bond dissociation enthalpy**

substituent: molecule, product, bond dissociation enthalpy (kcal/mol)
- carbamoyl: NC(=O)c1ccc(S)cc1, NC(=O)c1[c]cc(S)cc1 + [H], 110.9
- vinyl: C=Cc1ccc(S)cc1, C=Cc1[c]cc(S)cc1 + [H], 112.9
- mercapto: Sc1ccc(S)cc1, Sc1[c]cc(S)cc1 + [H], 112.9
- acetamido: CC(=O)Nc1ccc(S)cc1, CC(=O)Nc1[c]cc(S)cc1 + [H], 113.0
- fluoro: Fc1ccc(S)cc1, Fc1[c]cc(S)cc1 + [H], 115.1

- tert-butyl: CC(C)(C)CSSCC(C)(C)C, CC(C)(C)C[S] + CC(C)(C)C[S], 63.5
- H: CSSCC(C)(C)C, C[S] + CC(C)(C)C[S], 63.6
- fluoromethyl: CC(C)(C)CSSCCF, CC(C)(C)C[S] + FCC[S], 64.9
- acetamido: CC(=O)NCSSCC(C)(C)C, CC(=O)NC[S] + CC(C)(C)C[S], 67.7
- 4-nitrophenyl: CC(C)(C)CSSCc1ccc([N+](=O)[O-])cc1, CC(C)(C)C[S] + O=[N+]([O-])c1ccc(C[S])cc1, 67.9

**Proton affinity**

substituent: molecule, product, proton affinity (kcal/mol)
- H: COC(=O)CC(C)=O, COC(=O)CC(C)=[OH+], 209.3
- methyl: CCC(=O)CC(=O)OC, CCC(=[OH+])CC(=O)OC, 209.5
- hydroxymethyl: COC(=O)CC(=O)CCO, COC(=O)CC(=[OH+])CCO, 211.5
- isopropyl: COC(=O)CC(=O)CC(C)C, COC(=O)CC(=[OH+])CC(C)C, 211.6
- benzyl: COC(=O)CC(=O)CCc1ccccc1, COC(=O)CC(=[OH+])CCc1ccccc1, 215.2